Calculated positions (Å) and forces (eV/Å, ±0.009), a distorted molecule. Atoms in the order of the SMILES, hydrogens last

## CO[C@H]1C(=O)NC(=O)[C@@H]1c1ccccc1

Energy above the relaxed shape: 0.543 eV

Positions:
C1 3.305 -0.562 0.102
O2 2.044 -0.892 0.608
C3 1.029 -0.991 -0.332
C4 1.069 -2.270 -1.107
O5 1.975 -2.878 -1.556
N6 -0.292 -2.680 -1.252
C7 -1.150 -1.988 -0.465
O8 -2.380 -2.127 -0.502
C9 -0.373 -0.935 0.291
C10 -0.920 0.440 0.402
C11 -1.819 0.972 -0.549
C12 -2.246 2.300 -0.481
C13 -1.890 3.037 0.593
C14 -1.096 2.513 1.590
C15 -0.597 1.217 1.471
H16 3.706 -1.249 -0.583
H17 3.207 0.443 -0.393
H18 4.004 -0.424 0.962
H19 1.120 -0.163 -1.044
H20 -0.580 -3.554 -1.736
H21 -0.254 -1.350 1.285
H22 -2.097 0.368 -1.447
H23 -2.867 2.686 -1.237
H24 -2.277 4.079 0.672
H25 -0.747 3.159 2.425
H26 0.087 0.816 2.258

Forces:
C1 0.351 2.715 0.815
O2 -0.409 -0.647 1.025
C3 0.226 0.845 -0.226
C4 -2.501 -0.600 -0.137
O5 1.614 -0.629 -0.535
N6 1.112 -1.217 -0.396
C7 -3.206 0.827 -0.798
O8 2.099 0.049 0.497
C9 0.826 -0.579 0.328
C10 -1.738 -0.174 -1.316
C11 0.497 -0.614 -1.303
C12 0.222 -2.134 -0.351
C13 -0.483 2.548 1.195
C14 1.090 0.520 0.921
C15 1.071 0.445 1.956
H16 0.340 -1.112 -0.851
H17 0.311 -0.749 0.202
H18 -0.718 -0.289 -0.633
H19 -0.026 0.027 -0.234
H20 0.412 1.130 0.516
H21 0.031 -0.074 0.423
H22 0.176 0.470 1.006
H23 -0.630 0.409 -0.754
H24 0.495 -0.902 0.035
H25 -0.509 -0.662 -0.645
H26 -0.653 0.398 -0.741

Bond to hydrogen, length, relaxed length, force on H away from its neighbour:
C1–H16 1.050 1.088 1.413
C1–H17 1.125 1.093 -0.785
C1–H18 1.117 1.084 -0.973
C3–H19 1.096 1.098 0.170
N6–H20 1.040 1.009 -1.304
C9–H21 1.084 1.094 0.420
C11–H22 1.117 1.081 -1.106
C12–H23 1.052 1.082 1.064
C13–H24 1.114 1.081 -1.013
C14–H25 1.112 1.082 -1.029
C15–H26 1.117 1.082 -1.065